Conformers, calculated (isolated molecules, atoms numbered as in the SMILES, hydrogens last, machine-learned potential, ±0.4 kJ/mol)

C=C[C@@H](O/C=C/CC(C)=O)S(C)(=O)=O

| conformer | shape | energy above the lowest (kJ/mol) |
| --- | --- | --- |
| 1 | C1-C2-C3-O4 1°; C2-C3-O4-C5 -159°; C3-O4-C5-C6 -177°; C5-C6-C7-C8 -129°; C6-C7-C8-C9 167° | 0.00 |
| 2 | C1-C2-C3-O4 2°; C2-C3-O4-C5 -142°; C3-O4-C5-C6 -18°; C5-C6-C7-C8 -121°; C6-C7-C8-C9 -178° | 2.90 |
| 3 | C1-C2-C3-O4 16°; C2-C3-O4-C5 63°; C3-O4-C5-C6 158°; C5-C6-C7-C8 107°; C6-C7-C8-C9 -85° | 6.14 |
| 4 | C1-C2-C3-O4 13°; C2-C3-O4-C5 69°; C3-O4-C5-C6 152°; C5-C6-C7-C8 112°; C6-C7-C8-C9 -178° | 6.53 |
| 5 | C1-C2-C3-O4 1°; C2-C3-O4-C5 -142°; C3-O4-C5-C6 0°; C5-C6-C7-C8 120°; C6-C7-C8-C9 -178° | 8.30 |

C=C[C@@H](O/C=C\CC(C)=O)S(C)(=O)=O

| conformer | shape | energy above the lowest (kJ/mol) |
| --- | --- | --- |
| 1 | C1-C2-C3-O4 3°; C2-C3-O4-C5 -148°; C3-O4-C5-C6 -155°; C5-C6-C7-C8 75°; C6-C7-C8-C9 52° | 0.00 |
| 2 | C1-C2-C3-O4 156°; C2-C3-O4-C5 -153°; C3-O4-C5-C6 -158°; C5-C6-C7-C8 71°; C6-C7-C8-C9 53° | 5.05 |
| 3 | C1-C2-C3-O4 -5°; C2-C3-O4-C5 -155°; C3-O4-C5-C6 -154°; C5-C6-C7-C8 -33°; C6-C7-C8-C9 -62° | 5.62 |
| 4 | C1-C2-C3-O4 147°; C2-C3-O4-C5 -164°; C3-O4-C5-C6 -178°; C5-C6-C7-C8 76°; C6-C7-C8-C9 167° | 12.37 |
| 5 | C1-C2-C3-O4 17°; C2-C3-O4-C5 59°; C3-O4-C5-C6 167°; C5-C6-C7-C8 -94°; C6-C7-C8-C9 -81° | 14.39 |

OCCN1CCCCc2nn[nH]c21

| conformer | shape | energy above the lowest (kJ/mol) |
| --- | --- | --- |
| 1 | H14-O1-C2-C3 15°; O1-C2-C3-N4 -47°; C2-C3-N4-C5 162° | 0.00 |
| 2 | H14-O1-C2-C3 -172°; O1-C2-C3-N4 76°; C2-C3-N4-C5 65°; hydrogen bond N12-H···O1 2.00 Å | 0.44 |
| 3 | H14-O1-C2-C3 177°; O1-C2-C3-N4 -109°; C2-C3-N4-C5 -160°; hydrogen bond N12-H···O1 1.91 Å | 3.38 |
| 4 | H14-O1-C2-C3 -89°; O1-C2-C3-N4 67°; C2-C3-N4-C5 63°; hydrogen bond N12-H···O1 2.18 Å | 3.46 |
| 5 | H14-O1-C2-C3 50°; O1-C2-C3-N4 -59°; C2-C3-N4-C5 146° | 4.88 |

CC(=O)OCOCOCC(C)C

| conformer | shape | energy above the lowest (kJ/mol) |
| --- | --- | --- |
| 1 | C1-C2-O4-C5 -177°; C2-O4-C5-O6 81°; O4-C5-O6-C7 86°; C5-O6-C7-O8 -63°; O6-C7-O8-C9 -66° | 0.00 |
| 2 | C1-C2-O4-C5 178°; C2-O4-C5-O6 174°; O4-C5-O6-C7 71°; C5-O6-C7-O8 63°; O6-C7-O8-C9 66° | 2.22 |
| 3 | C1-C2-O4-C5 -180°; C2-O4-C5-O6 -178°; O4-C5-O6-C7 -78°; C5-O6-C7-O8 -72°; O6-C7-O8-C9 -79° | 5.45 |
| 4 | C1-C2-O4-C5 179°; C2-O4-C5-O6 91°; O4-C5-O6-C7 -85°; C5-O6-C7-O8 -157°; O6-C7-O8-C9 -70° | 7.76 |
| 5 | C1-C2-O4-C5 -177°; C2-O4-C5-O6 80°; O4-C5-O6-C7 -179°; C5-O6-C7-O8 61°; O6-C7-O8-C9 65° | 9.05 |

C=Cc1cccc(C(=O)COC)c1

| conformer | shape | energy above the lowest (kJ/mol) |
| --- | --- | --- |
| 1 | C1-C2-C3-C4 173°; C6-C7-C8-O9 8°; C7-C8-C10-O11 48°; C8-C10-O11-C12 65° | 0.00 |
| 2 | C1-C2-C3-C4 -1°; C6-C7-C8-O9 -171°; C7-C8-C10-O11 49°; C8-C10-O11-C12 65° | 0.49 |
| 3 | C1-C2-C3-C4 -178°; C6-C7-C8-O9 168°; C7-C8-C10-O11 -48°; C8-C10-O11-C12 -65° | 0.60 |
| 4 | C1-C2-C3-C4 1°; C6-C7-C8-O9 9°; C7-C8-C10-O11 47°; C8-C10-O11-C12 65° | 0.79 |

C=CCC(=O)/N=C\C=O

| conformer | shape | energy above the lowest (kJ/mol) |
| --- | --- | --- |
| 1 | C1-C2-C3-C4 -126°; C2-C3-C4-O5 -29°; C3-C4-N6-C7 -111°; N6-C7-C8-O9 -179° | 0.00 |
| 2 | C1-C2-C3-C4 -111°; C2-C3-C4-O5 -141°; C3-C4-N6-C7 -106°; N6-C7-C8-O9 14° | 4.79 |
| 3 | C1-C2-C3-C4 122°; C2-C3-C4-O5 72°; C3-C4-N6-C7 -101°; N6-C7-C8-O9 16° | 6.32 |